**Bonds broken and formed, computed (isolated molecules, 298.15 K, bond dissociation enthalpies in kcal/mol, machine-learned potential, ±0.5 kcal/mol)**

CC(=O)c1cc(S)no1 + ClCl → CC(=O)Cl + Sc1cc(Cl)on1; broken C-C in CC(=O)c1cc(S)no1 102.9, Cl-Cl in ClCl 57.8; formed C-Cl in CC(=O)Cl 84.2, C-Cl in Sc1cc(Cl)on1 99.2; ΔH 160.7 - 183.4 = -22.7 kcal/mol